**Bond dissociation enthalpies (calculated, isolated molecules, 298.15 K, ±0.02 eV)**

**C=CN1CC(C(=O)OC)CC1=O**

bond: radicals formed; bond dissociation enthalpy (eV)
- C-O: C=CN1CC(C([O])=O)CC1=O + [CH3]; 3.843
- C-H: C=CN1C[C](C(=O)OC)CC1=O + [H]; 3.907
- C-C: C=CN1C[CH]CC1=O + CO[C]=O; 3.917
- C-H: C=CN1[CH]C(C(=O)OC)CC1=O + [H]; 4.051
- C-H: C=CN1CC(C(=O)OC)[CH]C1=O + [H]; 4.165
- C-H: [CH2]OC(=O)C1CC(=O)N(C=C)C1 + [H]; 4.329
- C-O: C=CN1CC([C]=O)CC1=O + C[O]; 4.388
- C-N: [CH]=C + COC(=O)C1C[N]C(=O)C1; 4.774
- C-H: C=[C]N1CC(C(=O)OC)CC1=O + [H]; 4.862
- C-H: [CH]=CN1CC(C(=O)OC)CC1=O + [H]; 4.896

**C=CN1CC(C(C)(C)C)CC1=O**

- C-C: C=CN1C[CH]CC1=O + C[C](C)C; 3.641
- C-C: C=CN1CC([C](C)C)CC1=O + [CH3]; 3.758
- C-H: C=CN1[CH]C(C(C)(C)C)CC1=O + [H]; 4.033
- C-H: C=CN1CC(C(C)(C)C)[CH]C1=O + [H]; 4.057
- C-H: C=CN1C[C](C(C)(C)C)CC1=O + [H]; 4.147
- C-H: [CH2]C(C)(C)C1CC(=O)N(C=C)C1 + [H]; 4.416
- C-N: [CH]=C + CC(C)(C)C1C[N]C(=O)C1; 4.797
- C-H: C=[C]N1CC(C(C)(C)C)CC1=O + [H]; 4.842
- C-H: [CH]=CN1CC(C(C)(C)C)CC1=O + [H]; 4.891

**C=CN1CC(C(F)(F)F)CC1=O**

- C-H: C=CN1[CH]C(C(F)(F)F)CC1=O + [H]; 4.061
- C-H: C=CN1CC(C(F)(F)F)[CH]C1=O + [H]; 4.150
- C-C: C=CN1C[CH]CC1=O + F[C](F)F; 4.224
- C-H: C=CN1C[C](C(F)(F)F)CC1=O + [H]; 4.299
- C-N: [CH]=C + O=C1CC(C(F)(F)F)C[N]1; 4.798
- C-H: C=[C]N1CC(C(F)(F)F)CC1=O + [H]; 4.870
- C-H: [CH]=CN1CC(C(F)(F)F)CC1=O + [H]; 4.894
- C-F: C=CN1CC([C](F)F)CC1=O + [F]; 5.529

**C=CN1CC(C(N)=O)CC1=O**

- C-C: C=CN1C[CH]CC1=O + N[C]=O; 3.657
- C-H: C=CN1C[C](C(N)=O)CC1=O + [H]; 3.942
- C-H: C=CN1[CH]C(C(N)=O)CC1=O + [H]; 4.074
- C-H: C=CN1CC(C(N)=O)[CH]C1=O + [H]; 4.122
- C-N: C=CN1CC([C]=O)CC1=O + [NH2]; 4.332
- C-N: [CH]=C + NC(=O)C1C[N]C(=O)C1; 4.761
- C-H: C=[C]N1CC(C(N)=O)CC1=O + [H]; 4.846
- N-H: C=CN1CC(C([NH])=O)CC1=O + [H]; 4.889
- C-H: [CH]=CN1CC(C(N)=O)CC1=O + [H]; 4.894

**C=CN1CC(C)CC1=O**

- C-C: C=CN1C[CH]CC1=O + [CH3]; 3.814
- C-H: C=CN1[CH]C(C)CC1=O + [H]; 4.074
- C-H: C=CN1CC(C)[CH]C1=O + [H]; 4.107
- C-H: C=CN1C[C](C)CC1=O + [H]; 4.163
- C-H: [CH2]C1CC(=O)N(C=C)C1 + [H]; 4.417
- C-N: [CH]=C + CC1C[N]C(=O)C1; 4.793
- C-H: C=[C]N1CC(C)CC1=O + [H]; 4.849
- C-H: [CH]=CN1CC(C)CC1=O + [H]; 4.891

**C=CN1CC(C2CC2)CC1=O**

- C-H: C=CN1[CH]C(C2CC2)CC1=O + [H]; 4.074
- C-H: C=CN1C[C](C2CC2)CC1=O + [H]; 4.103
- C-H: C=CN1CC(C2CC2)[CH]C1=O + [H]; 4.106
- C-C: C=CN1C[CH]CC1=O + [CH]1CC1; 4.205
- C-H: C=CN1CC([C]2CC2)CC1=O + [H]; 4.629
- C-H: C=CN1CC(C2[CH]C2)CC1=O + [H]; 4.727
- C-N: [CH]=C + O=C1CC(C2CC2)C[N]1; 4.795
- C-H: C=[C]N1CC(C2CC2)CC1=O + [H]; 4.856
- C-H: [CH]=CN1CC(C2CC2)CC1=O + [H]; 4.892

**C=CN1CC(CN)CC1=O**

- C-C: C=CN1C[CH]CC1=O + [CH2]N; 3.520
- C-N: [CH2]C1CC(=O)N(C=C)C1 + [NH2]; 3.756
- C-H: C=CN1CC([CH]N)CC1=O + [H]; 4.017
- C-H: C=CN1[CH]C(CN)CC1=O + [H]; 4.063
- C-H: C=CN1CC(CN)[CH]C1=O + [H]; 4.104
- C-H: C=CN1C[C](CN)CC1=O + [H]; 4.203
- N-H: C=CN1CC(C[NH])CC1=O + [H]; 4.320
- C-N: [CH]=C + NCC1C[N]C(=O)C1; 4.804
- C-H: C=[C]N1CC(CN)CC1=O + [H]; 4.858
- C-H: [CH]=CN1CC(CN)CC1=O + [H]; 4.899

**C=CN1CC(CO)CC1=O**

- C-C: C=CN1C[CH]CC1=O + [CH2]O; 3.695
- C-H: C=CN1[CH]C(CO)CC1=O + [H]; 4.084
- C-H: C=CN1CC(CO)[CH]C1=O + [H]; 4.112
- C-O: [CH2]C1CC(=O)N(C=C)C1 + [OH]; 4.116
- C-H: C=CN1CC([CH]O)CC1=O + [H]; 4.136
- C-H: C=CN1C[C](CO)CC1=O + [H]; 4.237
- O-H: C=CN1CC(C[O])CC1=O + [H]; 4.568
- C-N: [CH]=C + O=C1CC(CO)C[N]1; 4.799
- C-H: C=[C]N1CC(CO)CC1=O + [H]; 4.849
- C-H: [CH]=CN1CC(CO)CC1=O + [H]; 4.912